Conformers of C=COC(=O)[C@@H]1C[C@H](/C=N\O)CN1, computed (isolated molecules, atoms numbered as in the SMILES, hydrogens last, from a machine-learned potential, ±0.4 kJ/mol)

conformer,shape,relative energy (kJ/mol)
1,C1-C2-O3-C4 -180°; C2-O3-C4-O5 -1°; O3-C4-C6-C7 -67°; C7-C8-C9-N10 78°; C9-N10-O11-H22 178°,0.00
2,C1-C2-O3-C4 -180°; C2-O3-C4-O5 -1°; O3-C4-C6-C7 -67°; C7-C8-C9-N10 74°; C9-N10-O11-H22 179°,0.02
3,C1-C2-O3-C4 -178°; C2-O3-C4-O5 0°; O3-C4-C6-C7 -66°; C7-C8-C9-N10 130°; C9-N10-O11-H22 -179°,0.70
4,C1-C2-O3-C4 180°; C2-O3-C4-O5 -2°; O3-C4-C6-C7 -71°; C7-C8-C9-N10 75°; C9-N10-O11-H22 178°,0.88
5,C1-C2-O3-C4 -179°; C2-O3-C4-O5 1°; O3-C4-C6-C7 -174°; C7-C8-C9-N10 146°; C9-N10-O11-H22 -178°,3.90